Calculated isomers (isolated molecules, 298.15 K, ±0.011 eV)

C16H23N3O3S:

isomer,ΔH relative to the lowest isomer listed (eV)
CCOc1c(C#N)nn([C@](O)(C(C)=O)[C@@H]2CCCSCC2)c1C,0.000
CCOc1c(C#N)nn([C@](O)(C(C)=O)[C@H]2CCCSCC2)c1C,0.013

C5H8BrFO:

isomer,ΔH relative to the lowest isomer listed (eV)
F[C@H]1CCC[C@H](Br)O1,0.000
F[C@H]1CCC[C@@H](Br)O1,0.034